# Vibrations of C(=N\OCCO[C@@H]1CC[C@@H]2SCO[C@@H]2C1)/n1cnnn1, C11H17N5O3S, computed (gas phase, harmonic)

Frequencies (harmonic, cm-1): 9, 14, 19, 48, 73, 86, 110, 117, 133, 159, 171, 206, 230, 242, 275, 300, 324, 373, 379, 391, 424, 436, 504, 508, 531, 590, 620, 641, 664, 722, 727, 761, 803, 825, 877, 882, 904, 924, 929, 932, 957, 959, 964, 971, 990, 1032, 1038, 1071, 1086, 1103, 1106, 1114, 1122, 1131, 1144, 1157, 1175, 1187, 1192, 1218, 1223, 1237, 1260, 1262, 1294, 1297, 1303, 1312, 1319, 1345, 1347, 1353, 1356, 1389, 1393, 1398, 1400, 1416, 1455, 1473, 1485, 1492, 1503, 1508, 1511, 1519, 1525, 1692, 2945, 2993, 3021, 3042, 3045, 3051, 3054, 3058, 3062, 3077, 3087, 3103, 3109, 3115, 3136, 3205, 3306
Zero-point energy: 187.4 kcal/mol
Entropy at 298.15 K (vibrations below 60 cm^-1 counted as 60): 588.3 J/(mol K)
Rotational constants (GHz): 0.722, 0.088, 0.084